Heats of reaction, calculated (isolated molecules, 298.15 K, ±0.6 kcal/mol)

reaction: type, ΔH (kcal/mol)
CCNC(=O)OC(Cl)C#N + Cl = CCNC(=O)OCC#N + ClCl: reverse of the chlorination of a saturated carbon, 25.2
CCNC(=O)OCO + Cl = CCNC(=O)OCCl + O: reverse of the exchange of chlorine for hydroxyl, 4.7